# Electron affinities of radicals (computed, isolated molecules, 298.15 K, machine-learned potential, ±2 kJ/mol)

radical,anion,electron affinity (kJ/mol)
C=CC[N]C(=O)NCc1ccccc1,C=CC[N-]C(=O)NCc1ccccc1,254.8
C=CCNC(=O)[N]Cc1ccccc1,C=CCNC(=O)[N-]Cc1ccccc1,257.0